Conformers of C[S@](=O)c1cccnc1C(C)(C)C, calculated (isolated molecules, atoms numbered as in the SMILES, hydrogens last, ±0.1 kcal/mol)

conformer: shape | ΔE (kcal/mol)
1: C1-S2-C4-C5 83°; N8-C9-C10-C11 -127° | 0.00
2: C1-S2-C4-C5 98°; N8-C9-C10-C11 48° | 1.18
3: C1-S2-C4-C5 -91°; N8-C9-C10-C11 9° | 4.36